## Interaction energies of hydrogen chloride, Cl and ethylene glycol, OCCO, Cl···O (computed, gas phase, molecules kept rigid in the shapes that they have in contact, zero with the same shapes far apart, ±0.4 kJ/mol)

distance (Å)	energy (kJ/mol)
2.67	-10.4
2.87	-28.8
3.07	-32.7
3.27	-30.6
3.47	-26.4
3.77	-19.7
4.07	-14.3
4.57	-8.3
5.07	-5.0
6.07	-2.1
7.07	-1.0
9.07	-0.3